## Calculated geometry and vibrations (gas phase, Å, at the energy minimum)

### C1CC[C@H](CN[C@H]2CC[C@H]3SCCC[C@@H]3C2)NC1, C15H28N2S

46
C1CC[C@H](CN[C@H]2CC[C@H]3SCCC[C@@H]3C2)NC1
H -0.62 -2.56 1.53
H 2.68 -1.23 2.75
H 0.65 2.48 -1.55
H 1.01 -1.46 3.23
N -2.05 1.97 -2.03
H 0.40 -4.10 -0.83
H 1.30 0.37 -1.89
H -0.86 -0.66 -0.25
H -1.76 1.32 -0.10
H 1.44 -2.11 -1.58
H -0.64 3.00 -3.28
C 0.38 -2.00 -1.33
C -2.03 4.39 -2.40
C -1.32 2.07 -0.77
N 0.37 0.43 -1.49
H -1.83 1.07 -2.44
C 1.11 -0.67 0.65
C -1.71 3.02 -2.99
C 0.17 1.75 -0.90
H 1.27 -5.13 3.87
H -1.53 5.53 -0.63
H 0.17 -3.76 3.91
C 2.20 -3.24 3.37
C 0.18 -0.69 -0.58
C -1.56 3.44 -0.13
C 1.02 -4.20 3.38
C 1.43 -2.06 1.22
H -0.97 3.53 0.78
H 0.65 -0.06 1.44
H 3.04 -3.71 2.87
H -3.10 4.44 -2.20
H 2.04 -0.17 0.38
H 2.50 -3.04 4.40
H -2.29 2.85 -3.89
C -0.08 -3.18 -0.48
H -2.61 3.49 0.16
H 0.64 1.85 0.09
C 0.24 -2.99 1.02
H -0.19 4.63 -1.31
C 1.84 -1.92 2.69
H 2.27 -2.49 0.67
H -1.15 -3.33 -0.59
H -1.78 5.17 -3.11
C -1.26 4.58 -1.09
H -0.17 -1.97 -2.27
S 0.51 -4.65 1.71

Frequencies (harmonic, cm-1): 10, 29, 34, 71, 99, 109, 140, 160, 196, 225, 237, 292, 310, 323, 328, 339, 357, 382, 414, 426, 449, 467, 485, 498, 524, 562, 584, 624, 696, 724, 753, 793, 822, 830, 842, 855, 872, 881, 893, 901, 905, 919, 927, 932, 973, 989, 998, 1015, 1040, 1062, 1074, 1084, 1087, 1091, 1102, 1111, 1132, 1143, 1148, 1160, 1168, 1174, 1181, 1198, 1213, 1224, 1225, 1261, 1268, 1279, 1294, 1297, 1304, 1313, 1325, 1327, 1330, 1342, 1354, 1362, 1369, 1370, 1374, 1385, 1388, 1392, 1393, 1397, 1399, 1416, 1422, 1470, 1480, 1482, 1486, 1490, 1492, 1494, 1496, 1501, 1506, 1510, 1514, 1525, 2945, 2974, 3000, 3002, 3012, 3013, 3019, 3023, 3024, 3028, 3030, 3034, 3035, 3038, 3041, 3058, 3064, 3072, 3078, 3078, 3081, 3083, 3085, 3090, 3098, 3104, 3510, 3512
Zero-point energy: 265.6 kcal/mol
Entropy at 298.15 K (vibrations below 60 cm^-1 counted as 60): 555.4 J/(mol K)
Rotational constants (GHz): 1.002, 0.143, 0.134

### C1CC[C@H](CN[C@H]2CC[C@@H]3SCCC[C@@H]3C2)NC1, C15H28N2S

46
C1CC[C@H](CN[C@H]2CC[C@@H]3SCCC[C@@H]3C2)NC1
H -1.22 1.72 -2.67
H 1.98 4.18 -2.70
C -2.23 -2.32 3.37
C 2.17 1.12 -2.39
H 1.78 -0.96 -1.98
C -0.16 3.01 -1.36
C 0.92 0.19 -0.40
H -2.68 -1.66 2.63
H 0.98 -3.30 1.54
H -0.69 -0.40 -1.66
C -0.39 0.50 -1.12
H -1.74 -4.41 3.56
C -1.03 -3.70 1.68
C 0.17 -1.83 2.70
H -1.18 0.71 -0.39
H 2.96 -0.24 -0.90
H -0.98 -0.73 4.15
H -0.99 3.10 -0.66
H 2.51 2.00 -1.85
H 1.21 1.06 0.22
H -2.91 -2.34 4.22
C -0.29 1.67 -2.10
N 0.23 -3.21 2.22
C 2.02 -0.05 -1.42
C -0.09 -0.79 1.61
H -0.51 -2.35 4.66
H 2.93 0.90 -3.14
H 0.06 0.20 2.05
H 0.61 -1.77 -0.02
H -3.02 -4.08 2.39
H -1.40 -3.10 0.83
N 0.85 -0.95 0.52
H -0.08 5.13 -1.70
C 0.85 1.41 -3.09
S 0.98 2.72 -4.34
C -0.88 -1.76 3.81
H -0.86 -4.71 1.30
C -2.07 -3.72 2.78
C -0.14 4.21 -2.29
H 1.04 5.03 -3.92
H 0.75 3.02 -0.75
C 1.04 4.17 -3.25
H -1.07 4.25 -2.87
H 1.15 -1.61 3.12
H 0.58 0.53 -3.68
H -1.14 -0.83 1.29

Frequencies (harmonic, cm-1): 21, 29, 52, 78, 127, 142, 154, 181, 187, 214, 258, 269, 311, 315, 324, 331, 360, 384, 422, 436, 446, 467, 479, 519, 542, 565, 620, 638, 691, 752, 762, 794, 811, 814, 830, 834, 851, 874, 895, 899, 912, 918, 922, 959, 974, 985, 1008, 1018, 1037, 1055, 1068, 1072, 1078, 1084, 1096, 1106, 1119, 1128, 1146, 1157, 1161, 1181, 1193, 1195, 1209, 1228, 1244, 1257, 1260, 1281, 1292, 1303, 1306, 1309, 1317, 1326, 1333, 1339, 1342, 1359, 1367, 1368, 1380, 1385, 1388, 1390, 1390, 1404, 1411, 1416, 1424, 1474, 1478, 1482, 1484, 1489, 1490, 1492, 1493, 1499, 1500, 1505, 1508, 1522, 2923, 2989, 2997, 2999, 3019, 3022, 3026, 3030, 3031, 3032, 3035, 3037, 3039, 3043, 3046, 3061, 3065, 3067, 3074, 3080, 3080, 3084, 3088, 3091, 3092, 3105, 3483, 3539
Zero-point energy: 265.7 kcal/mol
Entropy at 298.15 K (vibrations below 60 cm^-1 counted as 60): 549.0 J/(mol K)
Rotational constants (GHz): 1.016, 0.141, 0.135